Calculated bond dissociation enthalpies (gas phase, 298.15 K, some bonds left out, ±2 kJ/mol)

CC(C)C1CCNC1(CN)S(=O)(=O)c1nsnc1C(Cl)=NO

bond  radicals formed                                                     bond dissociation enthalpy (kJ/mol)
C-C   methyl radical, [CH3] + C[CH]C1CCNC1(CN)S(=O)(=O)c1nsnc1C(Cl)=NO    358
C-C   isopropyl radical, C[CH]C + NCC1(S(=O)(=O)c2nsnc2C(Cl)=NO)[CH]CCN1  343
C-C   CC(C)C1CCN[C]1S(=O)(=O)c1nsnc1C(Cl)=NO + [CH2]N                     292
C-N   [CH2]C1(S(=O)(=O)c2nsnc2C(Cl)=NO)NCCC1C(C)C + amino radical, [NH2]  362
C-S   CC(C)C1CCN[C]1CN + O=[S](=O)c1nsnc1C(Cl)=NO                         278
C-C   CC(C)C1CCNC1(CN)S(=O)(=O)c1[c]nsn1 + ON=[C]Cl                       466
C-Cl  CC(C)C1CCNC1(CN)S(=O)(=O)c1nsnc1[C]=NO + chlorine atom, [Cl]        360
N-O   CC(C)C1CCNC1(CN)S(=O)(=O)c1nsnc1C(=[N])Cl + hydroxyl radical, [OH]  267
C-H   [CH2]C(C)C1CCNC1(CN)S(=O)(=O)c1nsnc1C(Cl)=NO + hydrogen atom, [H]   428
C-H   C[C](C)C1CCNC1(CN)S(=O)(=O)c1nsnc1C(Cl)=NO + hydrogen atom, [H]     399
C-H   CC(C)[C]1CCNC1(CN)S(=O)(=O)c1nsnc1C(Cl)=NO + hydrogen atom, [H]     396
C-H   CC(C)C1[CH]CNC1(CN)S(=O)(=O)c1nsnc1C(Cl)=NO + hydrogen atom, [H]    415
C-H   CC(C)C1C[CH]NC1(CN)S(=O)(=O)c1nsnc1C(Cl)=NO + hydrogen atom, [H]    395
N-H   CC(C)C1CC[N]C1(CN)S(=O)(=O)c1nsnc1C(Cl)=NO + hydrogen atom, [H]     407
C-H   CC(C)C1CCNC1([CH]N)S(=O)(=O)c1nsnc1C(Cl)=NO + hydrogen atom, [H]    374
N-H   CC(C)C1CCNC1(C[NH])S(=O)(=O)c1nsnc1C(Cl)=NO + hydrogen atom, [H]    422
O-H   CC(C)C1CCNC1(CN)S(=O)(=O)c1nsnc1C(Cl)=N[O] + hydrogen atom, [H]     364

CC(C)C1CCNC1C

bond  radicals formed                          bond dissociation enthalpy (kJ/mol)
C-C   methyl radical, [CH3] + C[CH]C1CCNC1C    365
C-C   isopropyl radical, C[CH]C + CC1[CH]CCN1  354
C-C   CC(C)C1[CH]NCC1 + methyl radical, [CH3]  342
C-H   [CH2]C(C)C1CCNC1C + hydrogen atom, [H]   426
C-H   C[C](C)C1CCNC1C + hydrogen atom, [H]     405
C-H   CC(C)[C]1CCNC1C + hydrogen atom, [H]     402
C-H   CC(C)C1[CH]CNC1C + hydrogen atom, [H]    410
C-H   CC(C)C1C[CH]NC1C + hydrogen atom, [H]    381
N-H   CC(C)C1CC[N]C1C + hydrogen atom, [H]     386
C-H   C[C]1NCCC1C(C)C + hydrogen atom, [H]     378
C-H   [CH2]C1NCCC1C(C)C + hydrogen atom, [H]   424

CC(C)C1CCNCC1C#N

bond  radicals formed                             bond dissociation enthalpy (kJ/mol)
C-C   methyl radical, [CH3] + C[CH]C1CCNCC1C#N    367
C-C   isopropyl radical, C[CH]C + N#CC1[CH]CCNC1  366
C-C   CC(C)C1[CH]CNCC1 + [C]#N                    510
C-H   [CH2]C(C)C1CCNCC1C#N + hydrogen atom, [H]   425
C-H   C[C](C)C1CCNCC1C#N + hydrogen atom, [H]     406
C-H   CC(C)[C]1CCNCC1C#N + hydrogen atom, [H]     412
C-H   CC(C)C1[CH]CNCC1C#N + hydrogen atom, [H]    417
C-H   CC(C)C1C[CH]NCC1C#N + hydrogen atom, [H]    389
N-H   CC(C)C1CC[N]CC1C#N + hydrogen atom, [H]     405
C-H   CC(C)C1CCN[CH]C1C#N + hydrogen atom, [H]    387
C-H   CC(C)C1CCNC[C]1C#N + hydrogen atom, [H]     384